Geometry and vibrations (calculated, gas phase, Å, at the energy minimum)

O=C(N[C@H]1SC[C@H]1B(O)O)N[C@H]1CCCc2ncnnc21, C11H16BN5O3S:

Vibrational wavenumbers, cm⁻¹: 33, 43, 53, 75, 94, 102, 122, 131, 147, 157, 170, 233, 244, 274, 292, 306, 355, 365, 388, 429, 441, 450, 471, 500, 526, 537, 573, 583, 599, 611, 646, 681, 714, 728, 743, 746, 780, 803, 826, 851, 866, 880, 893, 907, 909, 936, 971, 973, 1006, 1017, 1031, 1061, 1063, 1086, 1088, 1117, 1130, 1132, 1150, 1156, 1185, 1194, 1213, 1224, 1227, 1242, 1262, 1270, 1271, 1293, 1338, 1341, 1347, 1374, 1382, 1386, 1390, 1398, 1450, 1454, 1472, 1501, 1506, 1507, 1514, 1552, 1579, 1589, 1758, 3027, 3038, 3043, 3053, 3063, 3074, 3100, 3105, 3116, 3130, 3131, 3210, 3548, 3565, 3586, 3831
Zero-point energy: 7.999 eV
Entropy at 298.15 K (vibrations below 60 cm^-1 counted as 60): 580.0 J/(mol K)
Rotational constants (GHz): 0.577, 0.185, 0.170

37
O=C(N[C@H]1SC[C@H]1B(O)O)N[C@H]1CCCc2ncnnc21
S -1.8955 -4.2703 -0.6412
O -0.1814 -0.2057 -1.6538
H 3.0920 3.2173 -0.4185
C -1.6273 2.9765 0.8531
C 2.5770 2.8999 -1.3297
H -3.9216 -3.2410 0.2427
O -0.4319 -3.6930 2.3070
C -1.3552 -2.5180 -0.6187
N 1.5181 -0.5636 -0.1793
C 0.5291 1.6651 0.2204
H -1.8455 -1.9507 -1.4038
C 1.1874 3.5211 -1.3802
H -0.3617 -0.5437 1.9982
H -3.0867 -4.1232 1.5381
H 0.6211 -2.8040 -0.0745
H 3.1707 3.2576 -2.1694
H -2.4956 -1.3340 0.8757
H 2.4662 0.9976 0.7360
N 0.0635 -2.2907 -0.7437
C 2.4727 1.3816 -1.3631
H 3.4556 0.9168 -1.4277
O -0.1396 -1.4172 2.3645
H 1.2054 4.5998 -1.2322
C 0.2668 2.9207 -0.3638
N -0.3106 1.1460 1.1028
H -0.8567 -4.4062 1.8243
H -2.5351 3.4888 1.1372
H 0.7405 3.3425 -2.3623
B -0.8520 -2.4645 1.8854
N -0.8302 3.5818 -0.0342
C 0.4234 -0.9613 -0.9148
H 1.8958 1.0670 -2.2330
C -1.9956 -2.3008 0.7841
N -1.4237 1.8034 1.4317
C -2.9506 -3.5033 0.6549
H 1.6291 -1.0567 0.6935
C 1.7819 0.8645 -0.1060

O=C(N[C@H]1CCCc2sc(Cl)nc2N1)[C@H]1C[C@H]2CCCO[C@H]2N1, C15H21ClN4O2S:

Vibrational wavenumbers, cm⁻¹: 18, 35, 53, 58, 65, 101, 119, 132, 163, 180, 195, 222, 237, 248, 269, 284, 303, 331, 336, 359, 384, 411, 422, 443, 462, 469, 486, 520, 535, 557, 569, 586, 634, 662, 682, 691, 709, 730, 769, 790, 797, 808, 824, 848, 863, 878, 902, 920, 923, 930, 964, 984, 994, 1002, 1022, 1045, 1052, 1060, 1078, 1080, 1096, 1102, 1128, 1137, 1146, 1162, 1168, 1188, 1201, 1224, 1226, 1236, 1252, 1270, 1274, 1299, 1312, 1313, 1327, 1329, 1339, 1356, 1358, 1374, 1384, 1385, 1395, 1400, 1405, 1408, 1416, 1421, 1451, 1470, 1477, 1483, 1487, 1492, 1496, 1507, 1510, 1524, 1544, 1626, 1732, 3006, 3016, 3016, 3029, 3032, 3036, 3044, 3045, 3064, 3073, 3076, 3081, 3084, 3086, 3091, 3095, 3111, 3119, 3537, 3553, 3584
Zero-point energy: 9.968 eV
Entropy at 298.15 K (vibrations below 60 cm^-1 counted as 60): 606.9 J/(mol K)
Rotational constants (GHz): 0.272, 0.216, 0.178

44
O=C(N[C@H]1CCCc2sc(Cl)nc2N1)[C@H]1C[C@H]2CCCO[C@H]2N1
H 0.4490 0.8398 0.5613
C 1.1047 2.5187 -0.6272
H -1.0833 -3.6044 2.1446
H 2.2742 -0.5137 -0.5398
C -0.8971 0.6273 3.2363
C -0.3112 -2.9263 1.7676
S 0.2001 -0.6796 3.4080
C -1.5136 -2.9559 -0.4913
N -1.2194 -0.6317 -1.1647
C 1.7644 1.8021 -1.8062
H 0.1818 -4.1181 0.0624
Cl -0.7233 2.0362 4.1892
N -1.8161 0.4866 2.3400
H -3.0240 -1.6094 -1.1548
C 2.9625 0.3243 -0.3838
H -1.3687 -3.2671 -1.5273
H -1.0548 2.7764 -0.3390
C -1.6445 0.5993 -1.5191
C -0.3184 2.7320 -1.1396
C -0.6508 -1.5262 2.1683
H -0.3900 3.6583 -1.7070
C -2.1324 -1.5646 -0.5307
C 2.5565 1.1053 0.8485
H 1.6164 3.4647 -0.4480
H 3.2745 1.9125 1.0113
O 2.9792 1.1552 -1.5390
O -2.8046 0.9673 -1.3986
C -0.5790 1.5274 -2.0829
N 0.7237 0.8720 -2.2424
H -0.9848 1.8875 -3.0304
N -2.6210 -1.0902 0.7589
H 2.5828 0.4529 1.7226
H 2.0193 2.5247 -2.5875
H 0.8387 2.2728 1.4916
H -3.2358 -0.3011 0.6011
H -0.2272 -0.7946 -1.2422
C -0.1919 -3.1115 0.2570
C 1.1580 1.6691 0.6409
H -2.2544 -3.6264 -0.0532
H 0.8825 0.5663 -3.1920
H 0.5640 -2.4239 -0.1319
C -1.6832 -0.7419 1.7280
H 0.6243 -3.2221 2.2434
H 3.9728 -0.0700 -0.3026